Reaction enthalpies from bond strengths, computed (gas phase, 298.15 K, bond dissociation enthalpies in kJ/mol, ±2 kJ/mol)

CC#CCC(CO)SC + N → CC#CCC(N)SC + CO
Broken: C-C in CC#CCC(CO)SC 345, N-H in N 449
Formed: C-N in CC#CCC(N)SC 346, C-H in CO 402
ΔH = 794 - 748 = 46 kJ/mol

CC(=O)CC(CO)CC(C)=O + ClCl → CC(=O)Cl + CC(=O)CC(CO)CCl
Broken: C-C in CC(=O)CC(CO)CC(C)=O 354, Cl-Cl in ClCl 242
Formed: C-Cl in CC(=O)Cl 352, C-Cl in CC(=O)CC(CO)CCl 357
ΔH = 596 - 709 = -113 kJ/mol

CC(=O)CC(CO)[N+](=O)[O-] + [H][H] → C + O=CCC(CO)[N+](=O)[O-]
Broken: C-C in CC(=O)CC(CO)[N+](=O)[O-] 362, H-H in [H][H] 435
Formed: C-H in C 438, C-H in O=CCC(CO)[N+](=O)[O-] 379
ΔH = 797 - 817 = -20 kJ/mol